Calculated heats of reaction (gas phase, 298.15 K, ±0.4 to 1 kcal/mol)

reaction                                                                                           reaction enthalpy (kcal/mol)  Gibbs energy of reaction (kcal/mol)
CC(=O)C(Cl)CCl -> CC(=O)C=CCl + hydrogen chloride, Cl                                              12.1                          1.6
CC(O)(O)C=CCl -> CC(=O)C=CCl + water, O                                                            3.7                           -8.0
CC(=O)CC(O)Cl -> CC(=O)C=CCl + water, O                                                            15.4                          3.6
CC(=O)CCCl -> CC(=O)C=CCl + hydrogen, [H][H]                                                       29.5                          21.6
CC(O)(C#N)C=CCl -> CC(=O)C=CCl + hydrogen cyanide, C#N                                             7.1                           -4.2
CC(=O)CC(Cl)Cl -> CC(=O)C=CCl + hydrogen chloride, Cl                                              11.8                          1.3
COC(C)(O)C=CCl -> CC(=O)C=CCl + methanol, CO                                                       7.7                           -5.3
CC(=O)C(Br)C(Cl)Br -> CC(=O)C=CCl + bromine, BrBr                                                  21.3                          10.0
FC(F)(F)OC=C=CC(Cl)Oc1ccccc1 + hydrogen chloride, Cl -> FC(F)(F)OC=C=CCOc1ccccc1 + chlorine, ClCl  30.9                          30.2
FC(F)(F)OC=C=CCOc1cccc(Cl)c1 + hydrogen chloride, Cl -> FC(F)(F)OC=C=CCOc1ccccc1 + chlorine, ClCl  29.5                          28.9
C=C=COC(F)(F)F + CCOc1ccccc1 -> FC(F)(F)OC=C=CCOc1ccccc1 + methane, C                              -2.7                          0.7
FC(F)(F)OC=C1CC=CCC1COc1ccccc1 -> FC(F)(F)OC=C=CCOc1ccccc1 + 1,3-butadiene, C=CC=C                 58.0                          43.1
OC(C=COC(F)(F)F)COc1ccccc1 -> FC(F)(F)OC=C=CCOc1ccccc1 + water, O                                  26.9                          15.7
FC(F)(F)OC=C(Br)C(Br)COc1ccccc1 -> FC(F)(F)OC=C=CCOc1ccccc1 + bromine, BrBr                        41.4                          29.6
FC(F)(F)OCC=CCOc1ccccc1 -> FC(F)(F)OC=C=CCOc1ccccc1 + hydrogen, [H][H]                             44.7                          35.7
FC(F)(F)OC=CC(Br)COc1ccccc1 -> FC(F)(F)OC=C=CCOc1ccccc1 + hydrogen bromide, Br                     32.4                          21.7